# Geometry and vibrations (calculated, isolated molecules, Å, at the energy minimum)

## FC[C@H](F)Br, C2H3BrF2

Harmonic vibrations (cm^-1): 129, 200, 304, 330, 468, 755, 921, 1070, 1120, 1149, 1234, 1286, 1380, 1434, 1499, 3083, 3136, 3154
Zero-point energy: 32.4 kcal/mol
Entropy at 298.15 K (vibrations below 60 cm^-1 counted as 60): 324.0 J/(mol K)
Rotational constants (GHz): 7.331, 1.551, 1.328

8
FC[C@H](F)Br C2H3BrF2
F -1.18 0.46 -1.20
H -0.45 0.73 1.25
C -0.24 -0.31 -0.60
C 0.35 0.40 0.59
Br -1.06 -1.95 0.03
H 1.04 -0.25 1.12
F 1.04 1.51 0.14
H 0.51 -0.59 -1.33

## FC[C@H](F)CC(F)(F)F, C4H5F5

Harmonic vibrations (cm^-1): 30, 74, 149, 177, 224, 327, 342, 374, 445, 543, 558, 658, 682, 851, 870, 951, 966, 1069, 1106, 1149, 1172, 1211, 1282, 1287, 1311, 1363, 1412, 1429, 1441, 1487, 1505, 3072, 3084, 3096, 3140, 3156
Zero-point energy: 60.0 kcal/mol
Entropy at 298.15 K (vibrations below 60 cm^-1 counted as 60): 388.3 J/(mol K)
Rotational constants (GHz): 2.511, 1.046, 0.909

14
FC[C@H](F)CC(F)(F)F C4H5F5
F -0.90 -1.81 2.02
H 0.09 1.92 0.20
H 0.59 2.09 -1.50
F 0.73 -0.35 -2.09
H -1.26 -0.91 -0.42
F 0.98 -0.75 1.95
H 0.17 -1.93 -0.27
F -1.29 1.45 -1.18
C -0.26 -0.79 1.44
C 0.04 1.48 -0.79
C 0.61 0.09 -0.78
F -0.87 0.34 1.82
H 1.61 0.13 -0.35
C -0.24 -0.95 -0.06